# Conformers, calculated (gas phase, atoms numbered as in the SMILES, hydrogens last, machine-learned potential, ±0.1 kcal/mol)

## CS(=O)(=O)[C@@H]1C[C@H]2OC[C@@H]12

| conformer | shape | energy above the lowest (kcal/mol) |
| --- | --- | --- |
| 1 | C1-S2-C5-C6 -71° | 0.00 |
| 2 | C1-S2-C5-C6 174° | 0.33 |
| 3 | C1-S2-C5-C6 53° | 1.97 |

## CS(=O)(=O)CC(=C=O)c1ccco1

| conformer | shape | energy above the lowest (kcal/mol) |
| --- | --- | --- |
| 1 | C1-S2-C5-C6 61°; S2-C5-C6-C7 90°; C5-C6-C9-C10 146° | 0.00 |
| 2 | C1-S2-C5-C6 57°; S2-C5-C6-C7 75°; C5-C6-C9-C10 -6° | 0.04 |
| 3 | C1-S2-C5-C6 -57°; S2-C5-C6-C7 102°; C5-C6-C9-C10 15° | 0.51 |
| 4 | C1-S2-C5-C6 177°; S2-C5-C6-C7 -89°; C5-C6-C9-C10 -21° | 1.44 |
| 5 | C1-S2-C5-C6 178°; S2-C5-C6-C7 87°; C5-C6-C9-C10 140° | 2.08 |

## NNc1cccs1

| conformer | shape | energy above the lowest (kcal/mol) |
| --- | --- | --- |
| 1 | H8-N1-N2-C3 34°; N1-N2-C3-C4 21° | 0.00 |
| 2 | H8-N1-N2-C3 87°; N1-N2-C3-C4 149° | 0.32 |
| 3 | H8-N1-N2-C3 152°; N1-N2-C3-C4 157° | 1.13 |

13
NNc1cccs1 conformer 1, 0.00 kcal/mol
N -2.3501 0.1289 -0.8712
N -1.5729 -0.8324 -0.1861
C -0.2472 -0.4916 0.0797
C 0.3225 0.7511 0.1227
C 1.7010 0.6971 0.4919
C 2.1456 -0.5672 0.7170
S 0.8895 -1.7267 0.4928
H -1.7652 0.6422 -1.5254
H -2.6964 0.7884 -0.1875
H -1.6731 -1.7279 -0.6358
H -0.2130 1.6640 -0.0832
H 2.3298 1.5692 0.5824
H 3.1296 -0.8951 1.0028

13
NNc1cccs1 conformer 2, 0.32 kcal/mol
N -0.2983 -2.3054 1.2038
N 0.2423 -1.7148 0.0349
C 0.0820 -0.3385 -0.1303
C 0.9136 0.5385 -0.7715
C 0.3643 1.8508 -0.8350
C -0.8566 1.9485 -0.2403
S -1.3673 0.4356 0.4032
H -1.2619 -2.5448 1.0148
H -0.2855 -1.6416 1.9723
H 1.2067 -1.9902 -0.0634
H 1.8715 0.2555 -1.1806
H 0.8679 2.6890 -1.2913
H -1.4785 2.8175 -0.1165

13
NNc1cccs1 conformer 3, 1.13 kcal/mol
N 1.5643 -0.4575 1.8827
N 0.3791 0.2548 1.5740
C 0.0206 0.1624 0.2251
C -1.2225 0.3267 -0.3201
C -1.1903 0.2785 -1.7438
C 0.0626 0.0728 -2.2364
S 1.2304 -0.0699 -0.9789
H 2.0046 -0.0078 2.6710
H 1.3659 -1.4233 2.1188
H -0.4039 0.0224 2.1703
H -2.1140 0.4872 0.2675
H -2.0651 0.3821 -2.3669
H 0.3684 -0.0286 -3.2631